Bonds broken and formed (computed, isolated molecules, 298.15 K, bond dissociation enthalpies in kJ/mol, ±2 kJ/mol)

C#CN1CC(Cc2ccccc2)CC1=O + CCl → CCc1ccccc1 + C#CN1CC(Cl)CC1=O: ΔH 4.6 kJ/mol
  broken: C-C in C#CN1CC(Cc2ccccc2)CC1=O 320.4, C-Cl in CCl 349.7
  formed: C-C in CCc1ccccc1 324.2, C-Cl in C#CN1CC(Cl)CC1=O 341.3

C#CN1CC(Cl)CC1=O + C → C#CN1CC(C)(Cl)CC1=O + [H][H]: ΔH 35.0 kJ/mol
  broken: C-H in C#CN1CC(Cl)CC1=O 402.3, C-H in C 438.0
  formed: C-C in C#CN1CC(C)(Cl)CC1=O 369.9, H-H in [H][H] 435.4